**Isomers (computed, isolated molecules, 298.15 K, from a machine-learned potential, ±0.2 kcal/mol)**

**C10H18O2S**

{"isomer": "C=C[C@H](OC/C=C/C(C)C)[S@](C)=O", "relative_enthalpy_kcal_per_mol": 0.0}
{"isomer": "C=C[C@H](OC/C=C/C(C)C)[S@@](C)=O", "relative_enthalpy_kcal_per_mol": 0.3}
{"isomer": "C=C[C@H](OC/C=C\\C(C)C)[S@](C)=O", "relative_enthalpy_kcal_per_mol": 1.5}
{"isomer": "C=C[C@H](OC/C=C\\C(C)C)[S@@](C)=O", "relative_enthalpy_kcal_per_mol": 1.7}

**C9H17NS**

{"isomer": "C1CC[C@H]2CSCN[C@@H]2CC1", "relative_enthalpy_kcal_per_mol": 0.0}
{"isomer": "C1CC[C@H]2CSCN[C@H]2CC1", "relative_enthalpy_kcal_per_mol": 1.4}